Proton affinities (computed, isolated molecules, 298.15 K, machine-learned potential, ±0.6 kcal/mol)

**COCC1C=CCC=C1**

| ion formed | atom | proton affinity (kcal/mol) |
| --- | --- | --- |
| C[OH+]CC1C=CCC=C1 | O | 202.0 |

**COc1ccc(C2C=CC(C(=O)O)C=C2)cc1**

| ion formed | atom | proton affinity (kcal/mol) |
| --- | --- | --- |
| COc1ccc(C2C=CC(C(O)=[OH+])C=C2)cc1 | O | 204.4 |
| C[OH+]c1ccc(C2C=CC(C(=O)O)C=C2)cc1 | O | 192.2 |
| COc1ccc(C2C=CC(C(=O)[OH2+])C=C2)cc1 | O | 187.0 |

**COc1ccc(C2C=CC(C(N)=O)C=C2)cc1**

| ion formed | atom | proton affinity (kcal/mol) |
| --- | --- | --- |
| COc1ccc(C2C=CC(C(N)=[OH+])C=C2)cc1 | O | 218.1 |
| C[OH+]c1ccc(C2C=CC(C(N)=O)C=C2)cc1 | O | 193.9 |

**COc1ccc(C2C=CC(OC)C=C2)cc1**

| ion formed | atom | proton affinity (kcal/mol) |
| --- | --- | --- |
| COc1ccc(C2C=CC([OH+]C)C=C2)cc1 | O | 206.5 |
| COC1C=CC(c2ccc([OH+]C)cc2)C=C1 | O | 190.5 |